# Tautomeric equilibria, calculated (gas phase, 298.15 K, ±0.02 eV)

tautomer A	tautomer B	ΔH (A to B) (eV)	ΔG (A to B) (eV)
COC(=O)C(C)CCC(C)C	COC(O)=C(C)CCC(C)C	1.187	1.175
COC(=O)C(C)CCCl	COC(O)=C(C)CCCl	1.137	1.126
COC(=O)C(C)CCF	COC(O)=C(C)CCF	1.112	1.115
COC(=O)C(C)CCN(C)C	COC(O)=C(C)CCN(C)C	0.986	0.972
COC(=O)C(C)CCNC(C)=O	COC(O)=C(C)CCNC(C)=O	1.065	1.066
COC(=O)C(C)CCNC(C)=O	COC(O)=C(C)CCN=C(C)O	1.676	1.665
COC(=O)C(C)CCNC(C)=O	C=C(O)NCCC(C)=C(O)OC	2.209	2.232
COC(=O)C(C)CCNC(C)=O	C=C(O)NCCC(C)C(=O)OC	1.141	1.144
COC(=O)C(C)CCOC(C)=O	COC(O)=C(C)CCOC(C)=O	1.071	1.077
COC(=O)C(C)CCOC(C)=O	C=C(O)OCCC(C)=C(O)OC	2.222	2.244
COC(=O)C(C)CCOC(C)=O	C=C(O)OCCC(C)C(=O)OC	1.105	1.149
COC(=O)C(C)CCS	COC(O)=C(C)CCS	1.159	1.138
COC(=O)C(C)CCS(C)(=O)=O	COC(O)=C(C)CCS(C)(=O)=O	0.978	0.960
COC(=O)C(C)CC[N+](=O)[O-]	COC(O)=C(C)CC=[N+]([O-])O	1.712	1.711
COC(=O)C(C)CC[N+](=O)[O-]	COC(=O)C(C)CC=[N+]([O-])O	0.542	0.524
COC(=O)C(C)CC[N+](=O)[O-]	COC(O)=C(C)CC[N+](=O)[O-]	1.154	1.139
COC(=O)CCC(C)C	COC(O)=CCC(C)C	1.097	1.086
COC(=O)CCC(C)C#N	COC(O)=CCC(C)C#N	1.088	1.077
COC(=O)CCC(C)C(F)(F)F	COC(O)=CCC(C)C(F)(F)F	1.053	1.044